# Computed geometry (gas phase, Å, at the energy minimum)

26
C12H14
C 2.9883 1.5609 -1.1691
C -0.6702 -1.4403 0.6353
C -1.2813 0.8650 -0.1843
H -0.6477 1.4272 0.5018
H -3.7150 0.0263 0.7201
H 3.6460 2.2092 0.7627
H -2.1931 1.4497 -0.3191
C -1.6464 -0.4603 0.4469
C -3.2731 -1.9396 1.4605
H -4.2895 -2.1292 1.7763
H -0.2217 -3.4005 1.3748
H -1.2244 0.3160 -2.3103
H 4.8457 1.2797 -0.1414
H 3.2875 1.3572 -2.1928
H 1.4045 1.5788 0.1911
H -2.5420 -3.8503 2.1119
C 4.0526 2.0234 -0.2299
C -0.9891 -2.6519 1.2345
C -2.9487 -0.7248 0.8630
C 0.6971 0.9173 -1.7726
H 4.5176 2.9431 -0.5872
C -2.2933 -2.9058 1.6494
H 0.3415 -1.2514 0.2995
C 1.7036 1.3803 -0.8321
C -0.5998 0.6930 -1.5088
H 1.0509 0.7269 -2.7801

Structure: C/C=C/C=C\Cc1ccccc1

26
C12H14
C -1.4170 0.7654 -0.8701
H 3.2060 -0.3414 4.3553
H 1.7975 0.6205 4.7559
H 0.8954 -1.5825 2.1170
H 2.0114 0.9256 0.6560
C 2.2199 -0.0404 3.9985
C 2.3319 0.6724 2.6891
C -3.1805 0.8579 -2.5106
C -2.4608 -0.0089 -3.3228
C -0.6835 -0.1019 -1.6819
H 1.0576 -1.2901 -1.9831
H -0.6609 -1.1578 -3.5459
C -1.2191 -0.4835 -2.9090
H -4.1450 1.2268 -2.8294
C 1.0744 -0.9382 1.2663
C -2.6534 1.2455 -1.2815
H 2.8816 1.6063 2.7089
H 0.0036 -2.2586 0.0622
H 1.3635 0.2226 -1.1566
H -1.0153 1.0565 0.0923
H -3.2086 1.9178 -0.6424
C 0.5699 -1.3343 0.0856
C 1.8333 0.2782 1.5051
C 0.6646 -0.6107 -1.2243
H 1.5973 -0.9288 3.9427
H -2.8636 -0.3181 -4.2772

Structure: C/C=C\C=C/Cc1ccccc1

20
C7H11NO
C 0.4490 2.6129 -3.4599
C -0.4872 -2.5259 3.4529
H -0.3142 2.6504 -4.2385
H -0.6275 -3.6019 3.4950
H 1.1229 0.4379 -1.9581
C -0.2496 0.5344 -0.2849
H 0.8394 3.6256 -3.3490
H -0.9346 2.6819 -1.7378
N -0.3156 -1.0522 1.5282
C -0.1197 2.1116 -2.1730
O 1.0831 -2.8300 1.6743
H -1.0743 -0.5577 1.9621
H -1.0674 1.1002 0.1504
H -1.4432 -2.0260 3.5942
H 1.0144 -1.1645 -0.0566
C 0.1723 -2.1774 2.1431
H 1.2580 1.9721 -3.8062
C 0.2042 -0.5657 0.3324
C 0.3085 1.0158 -1.5320
H 0.1813 -2.2415 4.2637

Structure: C/C=C/C=C/NC(C)=O

20
C7H11NO
O -2.2579 -2.2187 -2.0041
H -1.9386 1.5165 0.8352
N -0.6495 -1.0741 -0.8870
C 1.8908 2.5116 2.1887
H -2.5450 -0.2997 -0.6201
H 2.6162 1.8043 1.7899
C -0.0042 -2.9756 -2.2582
H 0.9165 -2.9291 -1.6801
H -0.3759 -3.9955 -2.2731
H 2.1832 3.5145 1.8747
C -1.0873 -2.0789 -1.7149
C 0.1988 1.1629 0.9174
C -1.5184 -0.1391 -0.3315
C -1.1511 0.8668 0.4788
C 0.5095 2.1868 1.7253
H -0.2924 2.8312 2.0715
H 1.0110 0.5261 0.5777
H 1.9539 2.4892 3.2772
H 0.3311 -1.0204 -0.6832
H 0.2092 -2.6790 -3.2841

Structure: C/C=C/C=C\NC(C)=O